Bond lengths and angles of Cc1ccc(/C=N/C(=O)CCC(=O)O)cc1, calculated (gas phase, atoms numbered as in the SMILES, hydrogens last)

bond: length (Å)
C1-C2: 1.501
C2:C3: 1.391
C3:C4: 1.391
C4:C5: 1.392
C5-C6: 1.462
C6=N7: 1.277
N7-C8: 1.404
C8=O9: 1.210
C8-C10: 1.510
C10-C11: 1.514
C11-C12: 1.503
C12=O13: 1.204
C12-O14: 1.346
C5:C15: 1.399
C15:C16: 1.383
C16:C2: 1.401

angle: value (degrees)
C1-C2-C3: 121.2
C1-C2-C16: 120.3
C3-C2-C16: 118.5
C2-C3-C4: 120.7
C3-C4-C5: 120.4
C4-C5-C6: 119.2
C4-C5-C15: 119.2
C6-C5-C15: 121.5
C5-C6-N7: 122.7
C6-N7-C8: 116.3
N7-C8-O9: 123.1
N7-C8-C10: 113.7
O9-C8-C10: 123.0
C8-C10-C11: 111.0